Bond dissociation enthalpy by substituent, computed (isolated molecules, 298.15 K, ±2 kJ/mol)

substituent: molecule | product | bond dissociation enthalpy (kJ/mol)
cyclopropyl: CSCOC(=O)c1cccc(C2CC2)c1 | CSCOC(=O)c1c[c]cc(C2CC2)c1 + [H] | 472.0
phenyl: CSCOC(=O)c1cccc(-c2ccccc2)c1 | CSCOC(=O)c1c[c]cc(-c2ccccc2)c1 + [H] | 472.6
vinyl: C=Cc1cccc(C(=O)OCSC)c1 | C=Cc1c[c]cc(C(=O)OCSC)c1 + [H] | 472.7
methoxy: COc1cccc(C(=O)OCSC)c1 | COc1c[c]cc(C(=O)OCSC)c1 + [H] | 472.7
mercapto: CSCOC(=O)c1cccc(S)c1 | CSCOC(=O)c1c[c]cc(S)c1 + [H] | 472.9
acetamido: CSCOC(=O)c1cccc(NC(C)=O)c1 | CSCOC(=O)c1c[c]cc(NC(C)=O)c1 + [H] | 472.9
hydroxy: CSCOC(=O)c1cccc(O)c1 | CSCOC(=O)c1c[c]cc(O)c1 + [H] | 473.0
bromo: CSCOC(=O)c1cccc(Br)c1 | CSCOC(=O)c1c[c]cc(Br)c1 + [H] | 473.4
carbamoyl: CSCOC(=O)c1cccc(C(N)=O)c1 | CSCOC(=O)c1c[c]cc(C(N)=O)c1 + [H] | 473.7
trifluoromethyl: CSCOC(=O)c1cccc(C(F)(F)F)c1 | CSCOC(=O)c1c[c]cc(C(F)(F)F)c1 + [H] | 475.5
cyano: CSCOC(=O)c1cccc(C#N)c1 | CSCOC(=O)c1c[c]cc(C#N)c1 + [H] | 475.7
nitro: CSCOC(=O)c1cccc([N+](=O)[O-])c1 | CSCOC(=O)c1c[c]cc([N+](=O)[O-])c1 + [H] | 476.3

ethynyl: C#CC[SiH2]C1CCC1 | C#C[CH2] + [SiH2]C1CCC1 | 327.3
4-pyridyl: c1cc(C[SiH2]C2CCC2)ccn1 | [CH2]c1ccncc1 + [SiH2]C1CCC1 | 328.1
fluoro: FC[SiH2]C1CCC1 | [CH2]F + [SiH2]C1CCC1 | 349.0
cyclobutyl: C1CC(C[SiH2]C2CCC2)C1 | [CH2]C1CCC1 + [SiH2]C1CCC1 | 361.4
allyl: C=CCC[SiH2]C1CCC1 | [CH2]CC=C + [SiH2]C1CCC1 | 363.3
H: C[SiH2]C1CCC1 | [CH3] + [SiH2]C1CCC1 | 375.4

hydroxymethyl: COC(CC=O)CCO | [CH2]C(CCO)OC + [CH]=O | 342.4
2-hydroxyethyl: COC(CC=O)CCCO | [CH2]C(CCCO)OC + [CH]=O | 344.0
methoxycarbonyl: COC(=O)CC(CC=O)OC | [CH2]C(CC(=O)OC)OC + [CH]=O | 348.2
dimethylphosphino: COC(CC=O)CP(C)C | [CH2]C(CP(C)C)OC + [CH]=O | 348.4
methoxy: COCC(CC=O)OC | [CH2]C(COC)OC + [CH]=O | 349.6
4-methylphenyl: COC(CC=O)Cc1ccc(C)cc1 | [CH2]C(Cc1ccc(C)cc1)OC + [CH]=O | 352.7
H: COC(C)CC=O | [CH2]C(C)OC + [CH]=O | 353.7
acetoxy: COC(CC=O)COC(C)=O | [CH2]C(COC(C)=O)OC + [CH]=O | 354.1